Conformers, calculated (gas phase, atoms numbered as in the SMILES, hydrogens last, ±0.004 eV)

**COc1ccc([C@H]2CC[C@@H](P(C)C)C2=O)cc1**

conformer,shape,ΔE (eV)
1,C1-O2-C3-C4 1°; C5-C6-C7-C8 -177°; C9-C10-P11-C12 -173°,0.000
2,C1-O2-C3-C4 -179°; C5-C6-C7-C8 -61°; C9-C10-P11-C12 -174°,0.002
3,C1-O2-C3-C4 0°; C5-C6-C7-C8 -61°; C9-C10-P11-C12 -174°,0.006
4,C1-O2-C3-C4 0°; C5-C6-C7-C8 175°; C9-C10-P11-C12 88°,0.023
5,C1-O2-C3-C4 0°; C5-C6-C7-C8 -3°; C9-C10-P11-C12 -177°,0.038

**COc1ccc([C@H]2CC[C@H]([SiH3])C2=O)cc1**

conformer,shape,ΔE (eV)
1,C1-O2-C3-C4 -180°; C5-C6-C7-C8 175°,0.000
2,C1-O2-C3-C4 0°; C5-C6-C7-C8 174°,0.000
3,C1-O2-C3-C4 -1°; C5-C6-C7-C8 -2°,0.001
4,C1-O2-C3-C4 -178°; C5-C6-C7-C8 0°,0.001
5,C1-O2-C3-C4 0°; C5-C6-C7-C8 -111°,0.019